Bonds broken and formed (calculated, isolated molecules, 298.15 K, bond dissociation enthalpies in kcal/mol, machine-learned potential, ±0.5 kcal/mol)

NCC(CF)C1CO1 + CCl (chloromethane) → CN (methylamine) + FCC(CCl)C1CO1
Broken: N-C in NCC(CF)C1CO1 86.0, C-Cl in CCl (chloromethane) 83.6
Formed: N-C in CN (methylamine) 84.2, C-Cl in FCC(CCl)C1CO1 84.6
ΔH = 169.6 - 168.8 = 0.8 kcal/mol

CCCC(C)(SC)C1CCCC1(OC)OCc1ccccc1 + S (hydrogen sulfide) → CCS + COC1(OCc2ccccc2)CCCC1C(C)(C)SC
Broken: C-C in CCCC(C)(SC)C1CCCC1(OC)OCc1ccccc1 86.1, S-H in S (hydrogen sulfide) 90.9
Formed: C-S in CCS 74.3, C-H in COC1(OCc2ccccc2)CCCC1C(C)(C)SC 98.2
ΔH = 177.0 - 172.5 = 4.5 kcal/mol

CC#CN(C(=O)O)[N+](=O)[O-] + N (ammonia) → CN (methylamine) + C#CN(C(=O)O)[N+](=O)[O-]
Broken: C-C in CC#CN(C(=O)O)[N+](=O)[O-] 123.2, N-H in N (ammonia) 107.2
Formed: C-N in CN (methylamine) 84.2, C-H in C#CN(C(=O)O)[N+](=O)[O-] 129.1
ΔH = 230.4 - 213.3 = 17.1 kcal/mol